Conformers, computed (gas phase, atoms numbered as in the SMILES, hydrogens last, ±0.004 eV)

**NS(=O)(=O)[C@@H](n1ccnc1)[C@@]1(C(F)F)CN1**

| conformer | shape | relative energy (eV) |
| --- | --- | --- |
| 1 | H17-N1-S2-O3 143°; N1-S2-C5-N6 55°; S2-C5-N6-C7 64°; S2-C5-C11-C12 68°; C5-C11-C12-F13 62° | 0.000 |
| 2 | H17-N1-S2-O3 -35°; N1-S2-C5-N6 167°; S2-C5-N6-C7 -104°; S2-C5-C11-C12 168°; C5-C11-C12-F13 -176° | 0.001 |
| 3 | H17-N1-S2-O3 10°; N1-S2-C5-N6 -54°; S2-C5-N6-C7 73°; S2-C5-C11-C12 81°; C5-C11-C12-F13 68° | 0.017 |
| 4 | H17-N1-S2-O3 6°; N1-S2-C5-N6 58°; S2-C5-N6-C7 51°; S2-C5-C11-C12 -68°; C5-C11-C12-F13 86° | 0.113 |
| 5 | H17-N1-S2-O3 16°; N1-S2-C5-N6 49°; S2-C5-N6-C7 62°; S2-C5-C11-C12 55°; C5-C11-C12-F13 152° | 0.142 |

**O=C[C@@]12CNN[C@@H]1CCC[C@@H]2C(=O)Cc1cccc(C(F)(F)F)c1**

| conformer | shape | relative energy (eV) |
| --- | --- | --- |
| 1 | O1-C2-C3-C4 126°; C10-C11-C12-O13 -85°; C11-C12-C14-C15 -171°; C12-C14-C15-C16 -82°; C18-C19-C20-F21 -37°; C2 on C3 equatorial; C4 on C3 axial; N6 on C7 equatorial; C12 on C11 equatorial | 0.000 |
| 2 | O1-C2-C3-C4 124°; C10-C11-C12-O13 -73°; C11-C12-C14-C15 -56°; C12-C14-C15-C16 103°; C18-C19-C20-F21 23°; C2 on C3 equatorial; C4 on C3 axial; N6 on C7 equatorial; C12 on C11 equatorial | 0.011 |
| 3 | O1-C2-C3-C4 -179°; C10-C11-C12-O13 -139°; C11-C12-C14-C15 169°; C12-C14-C15-C16 88°; C18-C19-C20-F21 161°; C2 on C3 equatorial; C4 on C3 axial; N6 on C7 equatorial; C12 on C11 equatorial | 0.047 |
| 4 | O1-C2-C3-C4 155°; C10-C11-C12-O13 -22°; C11-C12-C14-C15 105°; C12-C14-C15-C16 57°; C18-C19-C20-F21 132°; C2 on C3 equatorial; C4 on C3 axial; N6 on C7 equatorial; C12 on C11 equatorial | 0.063 |
| 5 | O1-C2-C3-C4 -43°; C10-C11-C12-O13 -134°; C11-C12-C14-C15 54°; C12-C14-C15-C16 63°; C18-C19-C20-F21 -124° | 0.125 |

**O=C[C@@]12CNN[C@H]1CCC[C@H]2C(=O)Cc1cccc(C(F)(F)F)c1**

| conformer | shape | relative energy (eV) |
| --- | --- | --- |
| 1 | O1-C2-C3-C4 -176°; C10-C11-C12-O13 120°; C11-C12-C14-C15 -55°; C12-C14-C15-C16 -66°; C18-C19-C20-F21 -25°; C2 on C3 axial; C4 on C3 equatorial; N6 on C7 equatorial; C12 on C11 equatorial | 0.000 |
| 2 | O1-C2-C3-C4 123°; C10-C11-C12-O13 170°; C11-C12-C14-C15 176°; C12-C14-C15-C16 -72°; C18-C19-C20-F21 -157°; C2 on C3 axial; C4 on C3 equatorial; N6 on C7 equatorial; C12 on C11 equatorial | 0.015 |
| 3 | O1-C2-C3-C4 122°; C10-C11-C12-O13 168°; C11-C12-C14-C15 -70°; C12-C14-C15-C16 138°; C18-C19-C20-F21 138°; C2 on C3 axial; C4 on C3 equatorial; N6 on C7 equatorial; C12 on C11 equatorial | 0.021 |
| 4 | O1-C2-C3-C4 118°; C10-C11-C12-O13 175°; C11-C12-C14-C15 168°; C12-C14-C15-C16 104°; C18-C19-C20-F21 84°; C2 on C3 axial; C4 on C3 equatorial; N6 on C7 equatorial; C12 on C11 equatorial | 0.024 |
| 5 | O1-C2-C3-C4 -178°; C10-C11-C12-O13 124°; C11-C12-C14-C15 -159°; C12-C14-C15-C16 113°; C18-C19-C20-F21 179°; C2 on C3 axial; C4 on C3 equatorial; N6 on C7 equatorial; C12 on C11 equatorial | 0.054 |

**C=CC[C@@H]1CC[C@H]1SC**

| conformer | shape | relative energy (eV) |
| --- | --- | --- |
| 1 | C1-C2-C3-C4 116°; C2-C3-C4-C5 -70°; C6-C7-S8-C9 54° | 0.000 |
| 2 | C1-C2-C3-C4 115°; C2-C3-C4-C5 -69°; C6-C7-S8-C9 -74° | 0.001 |
| 3 | C1-C2-C3-C4 116°; C2-C3-C4-C5 -66°; C6-C7-S8-C9 -177° | 0.010 |
| 4 | C1-C2-C3-C4 -118°; C2-C3-C4-C5 -68°; C6-C7-S8-C9 -74° | 0.012 |

**Nc1ccc(O)o1**

| conformer | shape | relative energy (eV) |
| --- | --- | --- |
| 1 | H8-N1-C2-C3 -1°; C4-C5-O6-H12 -151° | 0.000 |
| 2 | H8-N1-C2-C3 -8°; C4-C5-O6-H12 -1° | 0.036 |

**CS[C@@]1(Cc2nc(C#N)c([C@@H](C)c3cccnn3)[nH]2)CCNCO1**

| conformer | shape | relative energy (eV) |
| --- | --- | --- |
| 1 | C1-S2-C3-C4 76°; S2-C3-C4-C5 -65°; C3-C4-C5-N6 124°; C7-C10-C11-C12 113°; C10-C11-C13-C14 119°; S2 on C3 axial; C4 on C3 equatorial; hydrogen bond N19-H···N18 2.28 Å; hydrogen bond N19-H···O24 2.15 Å | 0.000 |
| 2 | C1-S2-C3-C4 -94°; S2-C3-C4-C5 62°; C3-C4-C5-N6 90°; C7-C10-C11-C12 112°; C10-C11-C13-C14 123°; S2 on C3 axial; C4 on C3 equatorial; hydrogen bond N19-H···N18 2.30 Å | 0.133 |
| 3 | C1-S2-C3-C4 165°; S2-C3-C4-C5 -82°; C3-C4-C5-N6 -122°; C7-C10-C11-C12 104°; C10-C11-C13-C14 119°; S2 on C3 equatorial; C4 on C3 axial | 0.216 |
| 4 | C1-S2-C3-C4 62°; S2-C3-C4-C5 177°; C3-C4-C5-N6 -142°; C7-C10-C11-C12 92°; C10-C11-C13-C14 123°; hydrogen bond N19-H···N18 2.21 Å; hydrogen bond N19-H···O24 2.10 Å | 0.249 |